# Proton affinities, computed (isolated molecules, 298.15 K, machine-learned potential, ±0.03 eV)

## COc1ccc(C(CC(=O)O)=NO)cc1

ion formed	atom	proton affinity (eV)
COc1ccc(C(CC(=O)O)=[NH+]O)cc1	N	9.588
C[OH+]c1ccc(C(CC(=O)O)=NO)cc1	O	8.132

## COc1ccc(CC(=NO)c2ccco2)cc1

ion formed	atom	proton affinity (eV)
COc1ccc(CC(=[NH+]O)c2ccco2)cc1	N	9.656
COc1ccc(CC(=N[OH2+])c2ccco2)cc1	O	8.420
C[OH+]c1ccc(CC(=NO)c2ccco2)cc1	O	8.287

## COc1ccc(CC(=NO)c2ccncc2)cc1

ion formed	atom	proton affinity (eV)
COc1ccc(CC(=NO)c2cc[nH+]cc2)cc1	N	9.974
COc1ccc(CC(=[NH+]O)c2ccncc2)cc1	N	9.237
COc1ccc(CC(=N[OH2+])c2ccncc2)cc1	O	8.279
C[OH+]c1ccc(CC(=NO)c2ccncc2)cc1	O	8.147